Calculated positions (Å), relaxed molecules. Atoms in no particular order

H1: at (-1.385, -0.389, -1.913)
H2: at (-0.904, 0.749, 0.964)
F3: at (1.050, 2.305, 1.561)
H4: at (0.200, -1.442, 0.489)
C5: at (-0.059, 0.677, 0.281)
H6: at (-2.100, -1.040, -0.441)
F7: at (1.398, 0.244, 2.082)
H8: at (0.907, -0.776, -0.970)
C9: at (1.166, 1.072, 1.053)
C10: at (0.038, -0.721, -0.313)
H11: at (-1.156, -2.086, -1.498)
F12: at (2.267, 1.065, 0.289)
C13: at (-1.222, -1.081, -1.086)
H14: at (-0.198, 1.423, -0.502)

Bonds of each atom but hydrogen, with their lengths:
F3: C9 1.339
C5: H2 1.089, C9 1.501, C10 1.522, H14 1.090
F7: C9 1.341
C9: F3 1.339, C5 1.501, F7 1.341, F12 1.340
C10: H4 1.091, C5 1.522, H8 1.091, C13 1.521
F12: C9 1.340
C13: H1 1.091, H6 1.090, C10 1.521, H11 1.088

SMILES: CCCC(F)(F)F

Atoms in the order of the SMILES: C13, C10, C5, C9, F12, F3, F7

---

C1: at (-0.225, 0.150, 0.077)
N2: at (-1.838, -0.780, -2.861)
C3: at (1.923, 0.006, 0.703)
H4: at (1.288, 1.022, -1.207)
C5: at (1.025, 0.494, -0.308)
C6: at (-1.730, -0.295, -1.818)
H7: at (-1.825, 1.397, -0.609)
C8: at (-1.587, 0.339, -0.504)
F9: at (1.362, -1.205, 2.732)
H10: at (-2.320, -0.095, 0.174)
O11: at (-0.180, -0.529, 1.272)
H12: at (2.993, 0.085, 0.749)
C13: at (1.116, -0.589, 1.603)

Bonds of each atom but hydrogen, with their lengths:
C1: C5 1.352, C8 1.493, O11 1.375
N2: C6 1.155
C3: C5 1.438, H12 1.074, C13 1.347
C5: C1 1.352, C3 1.438, H4 1.075
C6: N2 1.155, C8 1.466
C8: C1 1.493, C6 1.466, H7 1.090, H10 1.089
F9: C13 1.309
O11: C1 1.375, C13 1.339
C13: C3 1.347, F9 1.309, O11 1.339

Triple bond: N2#C6
Aromatic bonds: C1:C5, C1:O11, C3:C5, C3:C13, O11:C13

SMILES: N#CCc1ccc(F)o1

Atoms in the order of the SMILES: N2, C6, C8, C1, C5, C3, C13, F9, O11

---

C1: at (-0.359, 0.753, -0.154)
H2: at (1.975, -0.097, -1.256)
C3: at (-1.710, 0.160, -0.570)
C4: at (3.067, -3.497, 1.622)
C5: at (0.541, -0.364, 0.316)
H6: at (-1.560, -0.608, -1.330)
C7: at (-2.156, 1.898, -2.677)
O8: at (-0.893, 3.087, 0.403)
C9: at (-0.475, 1.843, 0.920)
H10: at (0.505, 2.011, 1.362)
H11: at (-2.874, 2.529, -3.194)
H12: at (3.452, -1.927, -0.497)
C13: at (1.712, -0.669, -0.376)
C14: at (2.214, -2.432, 1.182)
S15: at (-2.962, 1.318, -1.174)
N16: at (3.754, -4.360, 1.978)
H17: at (-0.680, -0.893, 2.010)
H18: at (-1.901, 1.055, -3.317)
H19: at (-2.179, -0.323, 0.289)
H20: at (-1.784, 2.962, 0.057)
H21: at (0.797, -2.708, 2.770)
H22: at (0.110, 1.218, -1.024)
H23: at (-1.145, 1.503, 1.720)
C24: at (0.222, -1.111, 1.454)
C25: at (1.048, -2.135, 1.890)
H26: at (-1.268, 2.482, -2.450)
C27: at (2.548, -1.694, 0.046)

Bonds of each atom but hydrogen, with their lengths:
C1: C3 1.533, C5 1.509, C9 1.535, H22 1.092
C3: C1 1.533, H6 1.091, S15 1.809, H19 1.091
C4: C14 1.434, N16 1.159
C5: C1 1.509, C13 1.394, C24 1.398
C7: H11 1.087, S15 1.801, H18 1.089, H26 1.087
O8: C9 1.411, H20 0.964
C9: C1 1.535, O8 1.411, H10 1.088, H23 1.097
C13: H2 1.082, C5 1.394, C27 1.388
C14: C4 1.434, C25 1.396, C27 1.395
S15: C3 1.809, C7 1.801
N16: C4 1.159
C24: C5 1.398, H17 1.082, C25 1.386
C25: C14 1.396, H21 1.080, C24 1.386
C27: H12 1.080, C13 1.388, C14 1.395

Triple bond: C4#N16
Aromatic bonds: C5:C13, C5:C24, C13:C27, C14:C25, C14:C27, C24:C25

SMILES: CSC[C@@H](CO)c1ccc(C#N)cc1

Atoms in the order of the SMILES: C7, S15, C3, C1, C9, O8, C5, C13, C27, C14, C4, N16, C25, C24